## Tautomeric equilibria (calculated, gas phase, 298.15 K, machine-learned potential, ±0.016 eV)

tautomer A: tautomer B; ΔH (A to B) (eV); ΔG (A to B) (eV)
C=C(O)C=CB(O)O: CC(=O)C=CB(O)O; -0.513; -0.499
C=C(O)C=CC(=O)O: CC(=O)C=CC(=O)O; -0.308; -0.364
C=C(O)C=CC(=C)O: CC(=O)C=CC(C)=O; -0.782; -0.831
C=C(O)C=CC(C)=O: CC(=O)C=CC(C)=O; -0.326; -0.357